## Computed geometry and vibrations (isolated molecules, Å, at the energy minimum)

### O=[N+]([O-])/C=C/C=C/Cl, C4H4ClNO2

Harmonic vibrations (cm^-1): 69, 94, 102, 215, 243, 325, 326, 454, 577, 709, 751, 820, 866, 870, 948, 993, 1008, 1173, 1212, 1294, 1310, 1321, 1386, 1582, 1632, 1692, 3188, 3195, 3210, 3253
Zero-point energy: 208.3 kJ/mol
Entropy at 298.15 K (vibrations below 60 cm^-1 counted as 60): 377.8 J/(mol K)
Rotational constants (GHz): 9.772, 0.494, 0.470

12
C4H4ClNO2
H 0.33 -0.43 1.19
C 0.04 -0.11 0.20
N -0.87 -2.33 -0.13
O -1.45 -3.06 -0.92
C 0.34 1.24 -0.23
H 1.28 1.82 1.59
H 0.05 1.55 -1.22
H -0.94 -0.82 -1.60
Cl 1.36 3.69 0.13
O -0.51 -2.66 1.00
C 0.97 2.09 0.59
C -0.59 -0.99 -0.59

### O=[N+]([O-])/C=C/C=C\Cl, C4H4ClNO2

Harmonic vibrations (cm^-1): 47, 89, 155, 172, 226, 360, 441, 497, 638, 699, 753, 771, 796, 867, 947, 992, 1006, 1128, 1221, 1261, 1306, 1384, 1386, 1583, 1628, 1692, 3179, 3209, 3230, 3250
Zero-point energy: 208.8 kJ/mol
Entropy at 298.15 K (vibrations below 60 cm^-1 counted as 60): 375.9 J/(mol K)
Rotational constants (GHz): 5.070, 0.660, 0.584

12
C4H4ClNO2
H -1.79 -0.50 0.75
N 0.74 1.69 -1.63
H 1.24 -0.27 0.02
H -1.15 -2.29 2.23
C 0.19 -0.02 -0.01
C -0.21 0.96 -0.82
H -1.22 1.31 -0.95
Cl 1.19 -2.33 1.86
O 1.92 1.39 -1.57
O 0.27 2.58 -2.33
C -0.42 -1.76 1.63
C -0.75 -0.76 0.81

### O=[N+]([O-])/C=C\C=C/Cl, C4H4ClNO2

Harmonic vibrations (cm^-1): 38, 48, 141, 196, 293, 358, 460, 528, 657, 690, 777, 787, 806, 835, 938, 966, 999, 1099, 1213, 1274, 1343, 1384, 1416, 1576, 1616, 1687, 3182, 3226, 3248, 3259
Zero-point energy: 209.6 kJ/mol
Entropy at 298.15 K (vibrations below 60 cm^-1 counted as 60): 375.0 J/(mol K)
Rotational constants (GHz): 6.774, 0.654, 0.596

12
C4H4ClNO2
H 0.12 0.46 1.49
H -1.10 -0.08 -1.32
C -1.82 0.99 1.00
O 2.11 -0.34 0.90
C -0.63 0.46 0.71
O 2.96 -1.39 -0.80
Cl -3.14 1.10 -0.10
H 0.96 -1.05 -2.01
H -2.05 1.40 1.97
C -0.31 -0.10 -0.58
N 2.05 -0.80 -0.24
C 0.84 -0.65 -1.02

### O=[N+]([O-])/C=C\C=C\Cl, C4H4ClNO2

Harmonic vibrations (cm^-1): 36, 107, 127, 180, 271, 335, 419, 432, 619, 694, 783, 818, 849, 893, 940, 964, 1003, 1123, 1233, 1269, 1319, 1377, 1410, 1577, 1620, 1686, 3162, 3202, 3252, 3260
Zero-point energy: 209.1 kJ/mol
Entropy at 298.15 K (vibrations below 60 cm^-1 counted as 60): 375.0 J/(mol K)
Rotational constants (GHz): 6.207, 0.619, 0.563

12
C4H4ClNO2
C 0.21 -0.60 -0.32
C 0.70 0.31 0.69
C 1.88 0.04 1.27
C -0.93 -0.56 -1.04
H -1.19 -1.30 -1.77
H 0.84 -1.44 -0.55
H 0.13 1.18 0.96
O -1.81 1.38 -0.15
Cl 2.56 1.04 2.48
N -1.95 0.46 -0.94
O -2.92 0.31 -1.68
H 2.48 -0.82 1.03

### O=[N+]([O-])/C=C/C=C/Oc1ccccc1, C10H9NO3

Harmonic vibrations (cm^-1): 30, 38, 50, 86, 120, 166, 229, 232, 254, 337, 362, 420, 448, 470, 515, 590, 621, 634, 704, 720, 755, 772, 833, 839, 846, 876, 916, 943, 983, 991, 1004, 1011, 1019, 1044, 1099, 1162, 1174, 1184, 1192, 1235, 1272, 1303, 1318, 1335, 1352, 1360, 1386, 1493, 1530, 1576, 1642, 1645, 1671, 1706, 3167, 3184, 3189, 3195, 3196, 3204, 3212, 3217, 3254
Zero-point energy: 456.4 kJ/mol
Entropy at 298.15 K (vibrations below 60 cm^-1 counted as 60): 468.4 J/(mol K)
Rotational constants (GHz): 2.885, 0.195, 0.186

23
C10H9NO3
C 3.05 -0.60 -0.07
C 1.65 1.35 -0.37
C -0.45 -0.48 0.17
H 2.60 3.06 -1.23
H -0.54 -0.01 -0.80
C -3.95 -1.06 1.02
C -1.52 -0.87 0.88
C 1.82 0.04 0.04
H 4.80 1.96 -1.46
O -5.34 -0.30 -0.67
H 3.15 -1.62 0.26
O -6.21 -1.20 1.11
O 0.80 -0.70 0.61
C 3.96 1.42 -1.04
H -1.37 -1.33 1.85
C 2.73 2.04 -0.91
C 4.12 0.10 -0.61
H -4.01 -1.53 1.98
N -5.26 -0.83 0.43
H 5.08 -0.38 -0.71
H -2.97 -0.22 -0.61
H 0.69 1.84 -0.23
C -2.85 -0.69 0.36

### O=[N+]([O-])/C=C/C=C/S, C4H5NO2S

Harmonic vibrations (cm^-1): 67, 93, 102, 206, 241, 295, 325, 334, 444, 577, 710, 745, 814, 817, 860, 944, 972, 996, 1011, 1183, 1221, 1303, 1318, 1323, 1384, 1577, 1626, 1682, 2702, 3164, 3176, 3190, 3252
Zero-point energy: 231.2 kJ/mol
Entropy at 298.15 K (vibrations below 60 cm^-1 counted as 60): 384.9 J/(mol K)
Rotational constants (GHz): 9.562, 0.499, 0.474

13
C4H5NO2S
H -0.52 -0.79 1.42
C -1.01 1.06 -0.47
H 0.63 -2.53 2.64
C 0.25 -0.70 0.67
H 0.83 0.37 -1.15
N -1.14 2.01 -1.56
O -0.25 2.08 -2.39
C 1.35 -1.47 0.72
H -1.85 1.08 0.20
H 2.11 -1.38 -0.04
S 1.73 -2.68 1.90
C 0.06 0.27 -0.39
O -2.17 2.68 -1.55